## Conformers, computed (gas phase, atoms numbered as in the SMILES, hydrogens last, machine-learned potential, ±0.004 eV)

### CN(C)CC(=S)OCCC#N

conformer  shape                                                                                       ΔE (eV)
1          C1-N2-C4-C5 63°; N2-C4-C5-S6 91°; C4-C5-O7-C8 174°; C5-O7-C8-C9 -178°; O7-C8-C9-C10 62°     0.000
2          C1-N2-C4-C5 67°; N2-C4-C5-S6 95°; C4-C5-O7-C8 177°; C5-O7-C8-C9 -178°; O7-C8-C9-C10 -63°    0.027
3          C1-N2-C4-C5 -66°; N2-C4-C5-S6 146°; C4-C5-O7-C8 179°; C5-O7-C8-C9 -171°; O7-C8-C9-C10 64°   0.031
4          C1-N2-C4-C5 -67°; N2-C4-C5-S6 89°; C4-C5-O7-C8 176°; C5-O7-C8-C9 180°; O7-C8-C9-C10 180°    0.034
5          C1-N2-C4-C5 -68°; N2-C4-C5-S6 124°; C4-C5-O7-C8 179°; C5-O7-C8-C9 -178°; O7-C8-C9-C10 179°  0.042

### CN(C)CC(=S)OCCCO

conformer  shape                                                                                                                       ΔE (eV)
1          C1-N2-C4-C5 166°; N2-C4-C5-S6 132°; C4-C5-O7-C8 170°; C5-O7-C8-C9 -160°; O7-C8-C9-C10 55°; hydrogen bond O11-H···N2 2.14 Å  0.000
2          C1-N2-C4-C5 171°; N2-C4-C5-S6 125°; C4-C5-O7-C8 -180°; C5-O7-C8-C9 -180°; O7-C8-C9-C10 -65°                                 0.180
3          C1-N2-C4-C5 -68°; N2-C4-C5-S6 89°; C4-C5-O7-C8 177°; C5-O7-C8-C9 179°; O7-C8-C9-C10 -63°                                    0.190
4          C1-N2-C4-C5 68°; N2-C4-C5-S6 -122°; C4-C5-O7-C8 -179°; C5-O7-C8-C9 178°; O7-C8-C9-C10 -178°                                 0.210

### CN(C)CC(=S)OCF

conformer  shape                                                                   ΔE (eV)
1          C1-N2-C4-C5 63°; N2-C4-C5-S6 90°; C4-C5-O7-C8 174°; C5-O7-C8-F9 -81°    0.000
2          C1-N2-C4-C5 66°; N2-C4-C5-S6 95°; C4-C5-O7-C8 178°; C5-O7-C8-F9 82°     0.017
3          C1-N2-C4-C5 -70°; N2-C4-C5-S6 117°; C4-C5-O7-C8 -180°; C5-O7-C8-F9 81°  0.026
4          C1-N2-C4-C5 -65°; N2-C4-C5-S6 -71°; C4-C5-O7-C8 -177°; C5-O7-C8-F9 81°  0.068
5          C1-N2-C4-C5 -61°; N2-C4-C5-S6 125°; C4-C5-O7-C8 7°; C5-O7-C8-F9 95°     0.258